A relaxed molecule, computed positions (Å). Atoms in the order of the SMILES, hydrogens last

Nc1ccc(C[C@H]([SiH3])N=O)cc1:

{"atoms": ["N", "C", "C", "C", "C", "C", "C", "Si", "N", "O", "C", "C", "H", "H", "H", "H", "H", "H", "H", "H", "H", "H", "H", "H"],
 "positions": [[-1.343, 1.147, -3.631], [-0.685, 0.616, -2.519], [-0.979, -0.672, -2.067], [-0.368, -1.174, -0.928], [0.551, -0.416, -0.201], [1.167, -0.952, 1.061], [0.172, -0.941, 2.22], [-0.434, 0.799, 2.705], [0.659, -1.559, 3.465], [1.861, -1.696, 3.515], [0.841, 0.866, -0.662], [0.235, 1.381, -1.801], [-1.663, 0.457, -4.288], [-0.838, 1.884, -4.095], [-1.688, -1.28, -2.614], [-0.606, -2.18, -0.602], [1.515, -1.977, 0.915], [2.045, -0.365, 1.33], [-0.742, -1.495, 1.978], [-1.315, 1.315, 1.645], [0.751, 1.667, 2.855], [-1.168, 0.718, 3.979], [1.556, 1.476, -0.123], [0.475, 2.381, -2.136]]}